## Bond lengths and angles, calculated (gas phase, atoms numbered as in the SMILES, hydrogens last)

### Cc1ccc(-c2cc([Si](C)(C)C)no2)cc1

bond     length (Å)
C1-C2    1.502
C2:C3    1.396
C3:C4    1.386
C4:C5    1.396
C5-C6    1.459
C6:C7    1.361
C7:C8    1.426
C8-Si9   1.879
Si9-C10  1.858
Si9-C11  1.865
Si9-C12  1.865
C8:N13   1.314
N13:O14  1.402
C5:C15   1.396
C15:C16  1.388
C16:C2   1.394
O14:C6   1.344

angle      value (degrees)
C1-C2-C3   120.9
C1-C2-C16  121.0
C3-C2-C16  118.1
C2-C3-C4   121.1
C3-C4-C5   120.4
C4-C5-C6   120.2
C4-C5-C15  118.9
C6-C5-C15  120.9
C5-C6-C7   133.2
C5-C6-O14  117.2
C7-C6-O14  109.5
C6-C7-C8   104.7
C7-C8-Si9  129.9
C7-C8-N13  110.5

### ClCc1cc(-c2cccs2)no1

bond     length (Å)
Cl1-C2   1.773
C2-C3    1.486
C3:C4    1.350
C4:C5    1.427
C5-C6    1.452
C6:C7    1.372
C7:C8    1.418
C8:C9    1.367
C9:S10   1.710
C5:N11   1.312
N11:O12  1.394
O12:C3   1.345
S10:C6   1.719

angle      value (degrees)
Cl1-C2-C3  111.0
C2-C3-C4   134.4
C2-C3-O12  115.0
C4-C3-O12  110.6
C3-C4-C5   103.4
C4-C5-C6   127.5
C4-C5-N11  111.7
C6-C5-N11  120.8
C5-C6-C7   127.0
C5-C6-S10  121.6
C7-C6-S10  111.4
C6-C7-C8   112.6
C7-C8-C9   112.1
C8-C9-S10  112.2

### ClCc1cc(-c2ccncc2)on1

bond     length (Å)
Cl1-C2   1.786
C2-C3    1.486
C3:C4    1.418
C4:C5    1.359
C5-C6    1.458
C6:C7    1.393
C7:C8    1.389
C8:N9    1.335
N9:C10   1.336
C10:C11  1.387
C5:O12   1.348
O12:N13  1.387
N13:C3   1.309
C11:C6   1.394

angle      value (degrees)
Cl1-C2-C3  110.8
C2-C3-C4   129.1
C2-C3-N13  119.0
C4-C3-N13  111.9
C3-C4-C5   103.6
C4-C5-C6   133.2
C4-C5-O12  109.7
C6-C5-O12  117.1
C5-C6-C7   121.4
C5-C6-C11  120.6
C7-C6-C11  118.0
C6-C7-C8   118.6
C7-C8-N9   124.0
C8-N9-C10  116.8

### Clc1ccc(-c2cc(-c3ccco3)no2)cc1

bond     length (Å)
Cl1-C2   1.728
C2:C3    1.388
C3:C4    1.388
C4:C5    1.396
C5-C6    1.458
C6:C7    1.360
C7:C8    1.420
C8-C9    1.447
C9:C10   1.359
C10:C11  1.428
C11:C12  1.356
C12:O13  1.359
C8:N14   1.314
N14:O15  1.389
C5:C16   1.396
C16:C17  1.386
C17:C2   1.390
O15:C6   1.347
O13:C9   1.363

angle       value (degrees)
Cl1-C2-C3   119.5
Cl1-C2-C17  119.4
C3-C2-C17   121.1
C2-C3-C4    119.4
C3-C4-C5    120.4
C4-C5-C6    120.7
C4-C5-C16   119.3
C6-C5-C16   120.1
C5-C6-C7    133.4
C5-C6-O15   117.0
C7-C6-O15   109.6
C6-C7-C8    103.7
C7-C8-C9    127.5
C7-C8-N14   111.9